Geometry (computed, isolated molecules, Å, at the energy minimum):

C=C[C@H](S/C=C\C(F)(F)F)c1ccc(Cl)cc1, C12H10ClF3S:

27
C=C[C@H](S/C=C\C(F)(F)F)c1ccc(Cl)cc1 C12H10ClF3S
C -0.548 0.941 4.038
F -2.958 -0.575 -2.774
C 0.438 -0.654 2.550
C 0.055 -0.292 3.836
C 0.227 0.203 1.473
H 3.156 -0.733 -0.905
C -0.810 -1.126 -3.572
C -0.774 1.811 2.979
H 0.907 -1.615 2.386
F -2.575 -0.342 -4.883
S -0.857 -0.242 -0.939
H 0.218 -0.956 4.672
H -1.250 2.763 3.157
C 1.690 0.723 -0.486
H 0.905 -0.875 -2.434
C 2.874 0.312 -0.940
F -2.771 -2.309 -4.040
C -0.385 1.436 1.700
H 3.593 1.009 -1.344
Cl -1.029 1.403 5.635
H 1.066 -1.216 0.124
H 1.422 1.772 -0.525
C -0.176 -0.802 -2.440
H -0.237 -1.457 -4.425
C -2.278 -1.084 -3.805
C 0.666 -0.202 0.088
H -0.571 2.107 0.872

Rotational constants (GHz): 0.768, 0.142, 0.128

C=C[C@H](S/C=C/C(F)(F)F)c1ccc(F)cc1, C12H10F4S:

27
C=C[C@H](S/C=C/C(F)(F)F)c1ccc(F)cc1 C12H10F4S
H 4.603 -0.596 -0.370
S -0.207 -0.308 1.339
F -4.059 1.794 2.062
C 1.237 -0.663 -0.897
C -0.043 0.008 -0.464
C -0.065 1.473 -0.757
F -4.738 0.104 3.214
C 3.572 -1.888 -1.723
H 2.361 -3.094 -3.004
H 0.766 2.053 -0.372
C 3.644 -0.883 -0.775
F 4.707 -2.482 -2.124
C 1.203 -1.681 -1.846
C 2.467 -0.273 -0.365
C -1.734 0.458 1.662
C -2.448 0.227 2.765
C -1.043 2.065 -1.442
F -3.630 1.677 4.171
C -3.715 0.955 3.043
H -1.028 3.127 -1.639
H 2.507 0.506 0.385
C 2.373 -2.303 -2.269
H -2.069 1.183 0.930
H 0.255 -1.994 -2.261
H -0.885 -0.478 -0.957
H -1.878 1.496 -1.829
H -2.153 -0.486 3.521

Rotational constants (GHz): 1.187, 0.141, 0.136

C=C[C@H](S/C=C/C(F)(F)F)c1ccccc1, C12H11F3S:

27
C=C[C@H](S/C=C/C(F)(F)F)c1ccccc1 C12H11F3S
H 0.590 1.813 3.125
H 2.213 -2.076 -0.015
H 1.914 -4.522 0.114
H 0.145 2.534 -0.158
H -2.279 -3.969 0.783
H -0.970 0.332 1.963
C -1.124 -2.181 0.543
C -0.201 -4.406 0.460
C -1.294 -3.558 0.612
C 0.344 -0.143 0.263
H 1.379 0.067 -0.008
C -0.588 3.009 -2.071
C -0.313 2.171 -1.070
C 0.141 -1.637 0.318
H -0.334 -5.477 0.514
C -0.292 4.463 -1.977
F -1.411 5.200 -2.051
C 0.857 1.346 2.189
F 0.493 4.867 -2.988
H 1.842 1.553 1.789
F 0.326 4.797 -0.840
C 0.013 0.533 1.554
S -0.716 0.480 -1.103
H -1.046 2.693 -2.997
H -1.980 -1.527 0.652
C 1.061 -3.870 0.235
C 1.229 -2.491 0.162

Rotational constants (GHz): 1.245, 0.177, 0.170

C=C[C@H](S/C=C\C(F)(F)F)c1ccccc1, C12H11F3S:

27
C=C[C@H](S/C=C\C(F)(F)F)c1ccccc1 C12H11F3S
H 1.280 0.907 -0.299
C -1.035 3.146 1.994
H 2.765 -3.418 -1.482
H 0.289 0.879 -3.838
C -2.372 2.787 2.115
F 1.501 -5.353 -0.277
H -0.654 4.009 2.522
H -3.036 3.370 2.737
H 1.780 -1.270 -1.595
C 1.494 -1.917 -0.775
F 0.791 -3.875 1.122
S 0.323 -1.212 0.303
H -3.889 1.388 1.526
C 1.798 -4.178 0.299
C -0.657 1.282 0.503
C -0.152 0.491 -1.815
C 2.050 -3.131 -0.725
H 0.859 2.676 1.098
C 0.634 0.889 -2.814
C -1.999 0.924 0.632
C 0.275 0.492 -0.383
F 2.882 -4.393 1.061
C -2.851 1.673 1.433
C -0.182 2.395 1.192
H 1.638 1.249 -2.629
H -1.156 0.136 -2.015
H -2.377 0.053 0.112

Rotational constants (GHz): 0.939, 0.211, 0.190